Calculated conformers of CC(C)C[SiH2]C(C)C (isolated molecules, atoms numbered as in the SMILES, hydrogens last, ±0.4 kJ/mol)

conformer: shape | ΔE (kJ/mol)
1: C1-C2-C4-Si5 -173°; C2-C4-Si5-C6 50°; C4-Si5-C6-C7 54° | 0.00
2: C1-C2-C4-Si5 -62°; C2-C4-Si5-C6 -167°; C4-Si5-C6-C7 -180° | 1.47
3: C1-C2-C4-Si5 -168°; C2-C4-Si5-C6 177°; C4-Si5-C6-C7 -61° | 2.48
4: C1-C2-C4-Si5 -60°; C2-C4-Si5-C6 -55°; C4-Si5-C6-C7 -48° | 2.60
5: C1-C2-C4-Si5 -166°; C2-C4-Si5-C6 -74°; C4-Si5-C6-C7 -175° | 2.91